Geometry, computed (gas phase, Å, at the energy minimum)

37
C12H17F4NO3
H -2.7801 3.5496 -2.3000
H 3.2326 1.0221 0.4354
H -3.2741 2.2108 -1.2780
H -0.2890 -1.3761 -0.2083
H -1.2564 3.2323 -0.2875
H -1.6582 -0.4369 -3.4529
O -0.5996 0.3936 -1.9543
C -1.1685 2.6299 -1.1897
C -0.7250 1.2274 -0.8141
F -0.3659 -0.3006 2.1099
H -1.4661 0.7872 -0.1268
H 1.2599 -2.1861 -0.0002
H 1.5497 -1.0455 3.6118
C 0.6042 1.2121 -0.0719
H -3.3250 1.4440 -3.6155
O 0.9559 2.1812 0.5641
C 0.3112 -3.6178 2.5277
C -1.8428 0.2516 -2.6315
N 2.4726 0.0809 2.1182
C 2.7215 0.0949 0.6824
C 0.6829 -1.3039 0.2763
H -2.5705 -0.2071 -1.9490
H 1.9351 0.9023 2.3639
C -2.4867 2.5595 -1.9527
F -0.6204 -4.5503 2.6059
C 0.4854 -1.3281 1.7754
C 1.7812 -1.1170 2.5514
C 1.4522 -0.0477 -0.1561
H 1.7020 -0.1682 -1.2134
F 0.9014 -3.5256 3.7221
H -0.3931 3.0811 -1.8124
F 1.2495 -4.0373 1.6672
C -2.3627 1.5894 -3.1223
H 2.4380 -1.9741 2.3986
H -1.6661 1.9868 -3.8634
O -0.2810 -2.4813 2.1421
H 3.3958 -0.7329 0.4479

Structure: O=C([C@H]1CNC[C@](F)(OC(F)(F)F)C1)[C@H]1CCCCO1

37
C12H17F4NO3
C -2.5304 2.4560 0.1178
H -2.2226 0.0096 1.4497
H -3.4929 1.9510 0.2133
N -1.9227 2.0901 -1.1440
C -1.5788 0.6778 -1.1928
H 0.2880 0.7416 -0.1390
H 3.7654 -0.5882 -1.3468
F -0.7601 2.1676 3.9157
C -0.4503 -1.2564 -0.1151
C -2.0683 2.0998 3.6830
C -0.6718 0.2360 -0.0259
O -1.1717 -2.0506 0.4495
F -2.4470 0.8428 3.9256
C 2.2097 -1.2313 -2.6603
C 3.0991 -2.5497 -0.7452
H 2.1139 -1.2035 0.6222
H 1.9095 -2.1341 -3.2071
H -2.7010 3.5304 0.1551
H -1.0925 0.4633 -2.1414
C -1.6797 2.0674 1.3156
C -1.3170 0.5985 1.3100
H 3.9445 -2.7070 -0.0762
C 1.8743 -2.1001 0.0430
H 1.5379 -2.8700 0.7370
O 1.1210 -0.7864 -1.8602
C 3.4363 -1.5179 -1.8155
H 2.8838 -3.5095 -1.2232
H 4.2450 -1.8703 -2.4572
F -2.6912 2.8829 4.5456
H 2.3921 -0.4377 -3.3811
O -2.4100 2.5083 2.4442
H -0.6409 0.3745 2.1337
F -0.5126 2.8067 1.2636
H -1.0951 2.6519 -1.2976
C 0.7324 -1.7668 -0.9160
H -2.5082 0.1033 -1.1471
H 0.4122 -2.6798 -1.4331

Structure: O=C([C@H]1CNC[C@@](F)(OC(F)(F)F)C1)[C@@H]1CCCCO1